## Calculated reaction thermochemistry (isolated molecules, 298.15 K, from a machine-learned potential, ±3 kJ/mol)

| reaction | reaction enthalpy (kJ/mol) | Gibbs energy of reaction (kJ/mol) | log10 K |
| --- | --- | --- | --- |
| COC(=O)C(C=O)CSC + OO -> COC(=O)C(C=O)CS(C)=O + O | -223.5 | -213.8 | 37.5 |
| COC(=O)C(C=O)CSC + [H][H] -> COC(=O)C(CO)CSC | -86.1 | -48.1 | 8.4 |
| COC(=O)C(C=O)CSC + C -> CC=O + COC(=O)CCSC | 6.9 | -6.7 | 1.2 |
| COC(=O)C(C=O)CSC + CO -> COC(=O)C(CSC)C(O)OC | -60.9 | -6.5 | 1.1 |
| COC(=O)C(C=O)CSC + ClCl -> COC(=O)C(C=O)CSCCl + Cl | -115.0 | -113.0 | 19.8 |
| COC(=O)C(C=O)CSC + C#N -> COC(=O)C(CSC)C(O)C#N | -61.2 | -13.1 | 2.3 |
| COC(=O)C(C=O)CSC + C -> C=O + COC(=O)C(C)CSC | 34.2 | 28.0 | -4.9 |
| COC(=O)C(C=O)CSC + CN -> CN=CC(CSC)C(=O)OC + O | -23.4 | -19.1 | 3.3 |
| C=CC1CC(=O)N(C(=O)OC)C1 + BrBr -> COC(=O)N1CC(C(Br)CBr)CC1=O | -123.9 | -74.3 | 13.0 |
| C=CC1CC(=O)N(C(=O)OC)C1 + Cl -> COC(=O)N1CC(C(C)Cl)CC1=O | -75.0 | -29.3 | 5.1 |
| C=CC1CC(=O)N(C(=O)OC)C1 + C -> C=C + COC(=O)N1CC(C)CC1=O | 16.6 | 12.5 | -2.2 |
| C=CC1CC(=O)N(C(=O)OC)C1 + Br -> COC(=O)N1CC(CCBr)CC1=O | -73.8 | -27.7 | 4.8 |
| C=CC1CC(=O)N(C(=O)OC)C1 + Cl -> COC(=O)N1CC(CCCl)CC1=O | -64.6 | -19.2 | 3.4 |
| C=CC1CC(=O)N(C(=O)OC)C1 + ClCl -> C=CC1CN(C(=O)OC)C(=O)C1Cl + Cl | -112.9 | -110.6 | 19.4 |
| C=CC1CC(=O)N(C(=O)OC)C1 + O -> C=CC1CC(=O)N(C(=O)O)C1 + CO | -9.4 | -12.6 | 2.2 |
| C=CC1CC(=O)N(C(=O)OC)C1 + Br -> COC(=O)N1CC(C(C)Br)CC1=O | -84.1 | -38.5 | 6.7 |
| COc1ccc(-c2cccc(N(C)C)c2)cc1 + ClCl -> COc1ccc(-c2cccc(N(C)C)c2Cl)cc1 + Cl | -106.6 | -100.9 | 17.7 |
| COc1ccc(-c2cccc(N(C)C)c2)cc1 + O[N+](=O)[O-] -> COc1ccc(-c2ccc([N+](=O)[O-])c(N(C)C)c2)cc1 + O | -104.1 | -95.9 | 16.8 |
| COc1ccc(-c2cccc(N(C)C)c2)cc1 + ClCl -> COc1ccc(-c2cccc(N(C)CCl)c2)cc1 + Cl | -140.9 | -137.4 | 24.1 |
| COc1ccc(-c2cccc(N(C)C)c2)cc1 + ClCl -> CN(C)c1cccc(-c2ccc(OCCl)cc2)c1 + Cl | -126.8 | -123.1 | 21.6 |
| COc1ccc(-c2cccc(N(C)C)c2)cc1 + ClCl -> COc1ccc(-c2ccc(Cl)c(N(C)C)c2)cc1 + Cl | -115.5 | -110.5 | 19.4 |
| COc1ccc(-c2cccc(N(C)C)c2)cc1 + O[N+](=O)[O-] -> COc1ccc(-c2cc(N(C)C)ccc2[N+](=O)[O-])cc1 + O | -118.1 | -112.4 | 19.7 |
| N#CCOC(=O)C(O)C=O + O -> N#CCOC(=O)C(O)C(O)O | -50.4 | -2.6 | 0.4 |
| N#CCOC(=O)C(O)C=O + ClCl -> N#CC(Cl)OC(=O)C(O)C=O + Cl | -98.4 | -96.3 | 16.9 |
| N#CCOC(=O)C(O)C=O + ClCl -> N#CCOC(=O)C(O)(Cl)C=O + Cl | -118.8 | -115.9 | 20.3 |
| N#CCOC(=O)C(O)C=O + [H][H] -> N#CCOC(=O)C(O)CO | -95.5 | -58.7 | 10.3 |
| N#CCOC(=O)C(O)C=O + OO -> N#CCOC(=O)C(O)C(=O)O + O | -363.0 | -356.3 | 62.4 |
| N#CCOC(=O)C(O)C=O + NO -> N#CCOC(=O)C(O)C=NO + O | -55.4 | -50.6 | 8.9 |
| N#CCOC(=O)C(O)C=O + C -> C=O + CC(O)C(=O)OCC#N | 24.9 | 17.8 | -3.1 |
| N#CCOC(=O)C(O)C=O + C#N -> N#CCOC(=O)C(O)C(O)C#N | -65.5 | -18.6 | 3.3 |